Computed tautomers (isolated molecules, 298.15 K, from a machine-learned potential, ±0.6 kcal/mol)

| tautomer A | tautomer B | ΔH (A to B) (kcal/mol) | ΔG (A to B) (kcal/mol) | B at equilibrium (%) |
| --- | --- | --- | --- | --- |
| CS(=O)(=O)C1CCC(=O)C(CO)C1 | CS(=O)(=O)C1CCC(O)=C(CO)C1 | 8.3 | 7.7 | <1 |
| CS(=O)(=O)C1CCC(=O)C(CO)C1 | CS(=O)(=O)C1CC=C(O)C(CO)C1 | 9.7 | 9.4 | <1 |